Calculated vibrations (gas phase, harmonic)

**C[C@H]1CCCN[C@]1(/N=N/[C@@H]1CCC[C@@H]1C(F)F)[Si](C)(C)CC#N, C16H28F2N4Si**

Vibrational wavenumbers, cm⁻¹: 9, 35, 45, 53, 59, 71, 75, 81, 97, 104, 120, 135, 145, 159, 164, 166, 181, 189, 203, 220, 231, 239, 244, 271, 305, 324, 330, 354, 371, 373, 395, 424, 439, 443, 488, 496, 525, 556, 570, 596, 640, 671, 674, 706, 717, 733, 759, 768, 773, 816, 826, 834, 843, 858, 867, 886, 900, 910, 916, 934, 951, 956, 976, 989, 1026, 1030, 1041, 1046, 1047, 1095, 1107, 1114, 1132, 1144, 1156, 1168, 1170, 1175, 1181, 1186, 1213, 1215, 1227, 1249, 1267, 1287, 1291, 1299, 1302, 1305, 1311, 1331, 1335, 1344, 1364, 1370, 1374, 1378, 1389, 1392, 1397, 1415, 1445, 1450, 1460, 1462, 1467, 1476, 1488, 1490, 1494, 1495, 1504, 1510, 1517, 1518, 1521, 1586, 2283, 2984, 3014, 3030, 3032, 3034, 3034, 3041, 3054, 3056, 3057, 3062, 3071, 3073, 3081, 3084, 3089, 3102, 3105, 3108, 3113, 3114, 3114, 3117, 3122, 3130, 3130, 3137, 3535
Zero-point energy: 271.4 kcal/mol
Entropy at 298.15 K (vibrations below 60 cm^-1 counted as 60): 720.4 J/(mol K)
Rotational constants (GHz): 0.303, 0.189, 0.140

**CS[C@H]1[C@H]2N[C@H](S(N)(=O)=O)[C@@H](CN)[C@@H]2NC[C@H]1[N+](=O)[O-], C9H19N5O4S2**

Vibrational wavenumbers, cm⁻¹: 34, 47, 55, 61, 69, 91, 97, 120, 142, 158, 167, 182, 192, 215, 231, 235, 257, 273, 280, 317, 328, 348, 385, 404, 445, 474, 494, 502, 507, 553, 571, 584, 618, 646, 675, 690, 729, 737, 779, 809, 858, 870, 880, 910, 929, 945, 966, 987, 997, 1005, 1019, 1035, 1046, 1058, 1092, 1094, 1107, 1116, 1148, 1157, 1173, 1182, 1198, 1203, 1216, 1246, 1267, 1286, 1289, 1300, 1311, 1320, 1342, 1346, 1352, 1360, 1365, 1384, 1397, 1405, 1411, 1432, 1437, 1471, 1476, 1482, 1496, 1509, 1522, 1581, 1606, 1660, 2896, 2988, 3012, 3033, 3037, 3051, 3065, 3076, 3090, 3104, 3129, 3146, 3157, 3495, 3495, 3521, 3536, 3581, 3652
Zero-point energy: 199.9 kcal/mol
Entropy at 298.15 K (vibrations below 60 cm^-1 counted as 60): 621.5 J/(mol K)
Rotational constants (GHz): 0.490, 0.182, 0.155